A distorted molecule: computed positions (Å) and forces (eV/Å, ±0.009); atoms in the order of the SMILES, hydrogens last

N#C[C@@H]1CN=NN1:

Energy above the relaxed shape: 3.69 eV

atom x y z Fx Fy Fz
N1 1.66 0.38 -2.38 -5.18 -3.29 8.96
C2 1.03 -0.04 -1.29 4.48 2.32 -8.36
C3 0.35 -0.64 -0.08 -1.24 12.85 -1.85
C4 -1.13 -0.44 -0.08 1.10 1.13 -1.15
N5 -1.28 0.85 0.58 -7.90 -1.66 -4.02
N6 -0.38 1.29 1.10 8.12 2.40 4.51
N7 0.77 0.32 1.11 -11.60 -5.48 -1.61
H8 0.70 -1.43 0.13 4.33 -10.73 2.44
H9 -1.61 -1.11 0.55 -1.18 -1.72 0.89
H10 -1.55 -0.35 -1.08 -0.18 -0.35 0.32
H11 1.55 0.70 1.16 9.24 4.53 -0.11